## Computed electron affinities of radicals (gas phase, 298.15 K, from a machine-learned potential, ±2 kJ/mol)

radical,anion,electron affinity (kJ/mol)
[NH]Cc1cc[nH]c(=O)c1,[NH-]Cc1cc[nH]c(=O)c1,135
[NH]c1cc[nH]c(=O)c1,[NH-]c1cc[nH]c(=O)c1,227
N#C[CH]c1cc[nH]c(=O)c1,N#C[CH-]c1cc[nH]c(=O)c1,250
NC1=CC(=O)[N]C=C1,Nc1cc[n-]c(=O)c1,254
NCC1=CC(=O)[N]C=C1,NCc1cc[n-]c(=O)c1,268
N#CCC1=CC(=O)[N]C=C1,N#CCc1cc[n-]c(=O)c1,299
N#Cc1ccc(C2=CC(=O)[N]C=C2)cc1,N#Cc1ccc(-c2cc[n-]c(=O)c2)cc1,307